## Calculated bond strengths (isolated molecules, 298.15 K, ±0.6 kcal/mol)

### CC(=O)CCN(C=O)C[Si](C)(C)C

bond: radicals formed; bond dissociation enthalpy (kcal/mol)
C-H: [CH2][Si](C)(C)CN(C=O)CCC(C)=O + hydrogen atom ([H]); 100.6
C-H: [CH2]C(=O)CCN(C=O)C[Si](C)(C)C + hydrogen atom ([H]); 97.6
C-H: CC(=O)CCN([C]=O)C[Si](C)(C)C + hydrogen atom ([H]); 94.6
C-H: CC(=O)C[CH]N(C=O)C[Si](C)(C)C + hydrogen atom ([H]); 93.7
C-H: CC(=O)[CH]CN(C=O)C[Si](C)(C)C + hydrogen atom ([H]); 93.5
C-Si: CC(=O)CCN(C=O)C[Si](C)C + methyl radical ([CH3]); 92.7
C-N: CC(=O)CC[N]C=O + [CH2][Si](C)(C)C; 90.0
C-H: CC(=O)CCN([CH][Si](C)(C)C)C=O + hydrogen atom ([H]); 89.4
C-N: CC(=O)CC[N]C[Si](C)(C)C + formyl radical ([CH]=O); 89.4
C-N: [CH2]CC(C)=O + C[Si](C)(C)C[N]C=O; 87.2
C-C: methyl radical ([CH3]) + C[Si](C)(C)CN(C=O)CC[C]=O; 85.6
C-C: acetyl radical (C[C]=O) + [CH2]CN(C=O)C[Si](C)(C)C; 84.9
C-Si: [CH2]N(C=O)CCC(C)=O + C[Si](C)C; 81.8
C-C: [CH2]C(C)=O + [CH2]N(C=O)C[Si](C)(C)C; 77.3

### COC(=O)C1CC(OC(C)=O)OC1=O

C-H: COC(=O)C1[CH]C(OC(C)=O)OC1=O + hydrogen atom ([H]); 102.6
C-O: methoxy radical (C[O]) + CC(=O)OC1CC([C]=O)C(=O)O1; 102.3
C-H: COC(=O)C1C[C](OC(C)=O)OC1=O + hydrogen atom ([H]); 101.1
C-H: [CH2]OC(=O)C1CC(OC(C)=O)OC1=O + hydrogen atom ([H]); 100.2
C-H: [CH2]C(=O)OC1CC(C(=O)OC)C(=O)O1 + hydrogen atom ([H]); 98.6
C-O: COC(=O)C1CC([O])OC1=O + acetyl radical (C[C]=O); 97.9
C-C: COC(=O)C1CC(O[C]=O)OC1=O + methyl radical ([CH3]); 95.5
C-H: COC(=O)[C]1CC(OC(C)=O)OC1=O + hydrogen atom ([H]); 93.2
C-O: COC(=O)C1C[CH]OC1=O + CC([O])=O; 91.7
C-O: methyl radical ([CH3]) + CC(=O)OC1CC(C([O])=O)C(=O)O1; 90.4
C-C: CO[C]=O + CC(=O)OC1C[CH]C(=O)O1; 86.9